Computed conformers (gas phase, atoms numbered as in the SMILES, hydrogens last, ±0.004 eV):

C=CCCC(=O)OC(=O)CNC(C)=O

conformer  shape                                                                                     ΔE (eV)
1          C1-C2-C3-C4 -5°; C2-C3-C4-C5 -73°; C3-C4-C5-O6 -28°; C4-C5-O7-C8 175°; C5-O7-C8-O9 -131°  0.000
2          C1-C2-C3-C4 1°; C2-C3-C4-C5 178°; C3-C4-C5-O6 -127°; C4-C5-O7-C8 48°; C5-O7-C8-O9 12°     0.017
3          C1-C2-C3-C4 -10°; C2-C3-C4-C5 -61°; C3-C4-C5-O6 132°; C4-C5-O7-C8 165°; C5-O7-C8-O9 147°  0.022
4          C1-C2-C3-C4 117°; C2-C3-C4-C5 69°; C3-C4-C5-O6 10°; C4-C5-O7-C8 -170°; C5-O7-C8-O9 -131°  0.029
5          C1-C2-C3-C4 111°; C2-C3-C4-C5 -72°; C3-C4-C5-O6 -27°; C4-C5-O7-C8 171°; C5-O7-C8-O9 132°  0.040

C=CCCC(=O)OC(=O)CP(C)C

conformer  shape                                                                                      ΔE (eV)
1          C1-C2-C3-C4 -1°; C2-C3-C4-C5 -75°; C3-C4-C5-O6 -12°; C4-C5-O7-C8 -171°; C5-O7-C8-O9 -142°  0.000
2          C1-C2-C3-C4 114°; C2-C3-C4-C5 -56°; C3-C4-C5-O6 124°; C4-C5-O7-C8 162°; C5-O7-C8-O9 162°   0.003
3          C1-C2-C3-C4 4°; C2-C3-C4-C5 66°; C3-C4-C5-O6 -131°; C4-C5-O7-C8 162°; C5-O7-C8-O9 149°     0.015
4          C1-C2-C3-C4 117°; C2-C3-C4-C5 175°; C3-C4-C5-O6 -6°; C4-C5-O7-C8 175°; C5-O7-C8-O9 5°      0.038
5          C1-C2-C3-C4 117°; C2-C3-C4-C5 -57°; C3-C4-C5-O6 128°; C4-C5-O7-C8 166°; C5-O7-C8-O9 150°   0.049

C=CCCC(=O)OC(=O)Cc1ccc(C#N)cc1

conformer  shape                                                                                       ΔE (eV)
1          C1-C2-C3-C4 114°; C2-C3-C4-C5 180°; C3-C4-C5-O6 -2°; C4-C5-O7-C8 -156°; C5-O7-C8-O9 -143°   0.000
2          C1-C2-C3-C4 115°; C2-C3-C4-C5 -62°; C3-C4-C5-O6 116°; C4-C5-O7-C8 -164°; C5-O7-C8-O9 43°    0.006
3          C1-C2-C3-C4 -111°; C2-C3-C4-C5 73°; C3-C4-C5-O6 19°; C4-C5-O7-C8 -162°; C5-O7-C8-O9 -143°   0.014
4          C1-C2-C3-C4 -4°; C2-C3-C4-C5 -65°; C3-C4-C5-O6 133°; C4-C5-O7-C8 -165°; C5-O7-C8-O9 -140°   0.035
5          C1-C2-C3-C4 117°; C2-C3-C4-C5 178°; C3-C4-C5-O6 106°; C4-C5-O7-C8 -170°; C5-O7-C8-O9 -140°  0.050

C=CCCC(=O)OC(=O)Cc1ccccc1

conformer  shape                                                                                       ΔE (eV)
1          C1-C2-C3-C4 117°; C2-C3-C4-C5 70°; C3-C4-C5-O6 2°; C4-C5-O7-C8 164°; C5-O7-C8-O9 141°       0.000
2          C1-C2-C3-C4 -1°; C2-C3-C4-C5 178°; C3-C4-C5-O6 -2°; C4-C5-O7-C8 154°; C5-O7-C8-O9 143°      0.005
3          C1-C2-C3-C4 -5°; C2-C3-C4-C5 -71°; C3-C4-C5-O6 -38°; C4-C5-O7-C8 42°; C5-O7-C8-O9 21°       0.021
4          C1-C2-C3-C4 110°; C2-C3-C4-C5 -60°; C3-C4-C5-O6 129°; C4-C5-O7-C8 -164°; C5-O7-C8-O9 -139°  0.029
5          C1-C2-C3-C4 118°; C2-C3-C4-C5 178°; C3-C4-C5-O6 126°; C4-C5-O7-C8 -162°; C5-O7-C8-O9 -139°  0.052

CC#CCC(=O)OC(=O)CC

conformer  shape                                                                      ΔE (eV)
1          C3-C4-C5-O6 142°; C4-C5-O7-C8 -43°; C5-O7-C8-O9 -22°; O7-C8-C10-C11 177°   0.000
2          C3-C4-C5-O6 136°; C4-C5-O7-C8 -46°; C5-O7-C8-O9 -14°; O7-C8-C10-C11 -78°   0.028
3          C3-C4-C5-O6 -141°; C4-C5-O7-C8 44°; C5-O7-C8-O9 20°; O7-C8-C10-C11 -60°    0.048
4          C3-C4-C5-O6 121°; C4-C5-O7-C8 176°; C5-O7-C8-O9 114°; O7-C8-C10-C11 -176°  0.062
5          C3-C4-C5-O6 111°; C4-C5-O7-C8 167°; C5-O7-C8-O9 141°; O7-C8-C10-C11 -159°  0.070

CC#CCC(=O)OC(=O)CC(=O)OC

conformer  shape                                                                                          ΔE (eV)
1          C3-C4-C5-O6 147°; C4-C5-O7-C8 -42°; C5-O7-C8-O9 -26°; O7-C8-C10-C11 -173°; C8-C10-C11-O12 95°  0.000
2          C3-C4-C5-O6 -8°; C4-C5-O7-C8 157°; C5-O7-C8-O9 160°; O7-C8-C10-C11 -45°; C8-C10-C11-O12 -3°    0.023
3          C3-C4-C5-O6 -8°; C4-C5-O7-C8 156°; C5-O7-C8-O9 160°; O7-C8-C10-C11 -45°; C8-C10-C11-O12 -2°    0.023
4          C3-C4-C5-O6 -141°; C4-C5-O7-C8 47°; C5-O7-C8-O9 14°; O7-C8-C10-C11 43°; C8-C10-C11-O12 83°     0.029